Calculated bonds broken and formed (isolated molecules, 298.15 K, bond dissociation enthalpies in kcal/mol, machine-learned potential, ±0.5 kcal/mol):

C=CCC(=O)C=CCO + O (water) -> C=CO (vinyl alcohol) + CC(=O)C=CCO
Broken: C-C in C=CCC(=O)C=CCO 93.7, O-H in O (water) 118.6
Formed: C-O in C=CO (vinyl alcohol) 109.7, C-H in CC(=O)C=CCO 96.2
ΔH = 212.3 - 205.9 = 6.4 kcal/mol